Tautomers, computed (gas phase, 298.15 K, machine-learned potential, ±0.02 eV):

| tautomer A | tautomer B | ΔH (A to B) (eV) | ΔG (A to B) (eV) |
| --- | --- | --- | --- |
| C=C(O)Oc1cccnc1C(N)=O | CC(=O)Oc1cccnc1C(N)=O | -1.006 | -1.047 |
| CC(=O)Oc1cccnc1C(=N)O | CC(=O)Oc1cccnc1C(N)=O | -0.500 | -0.518 |
| C=C(O)Oc1cccnc1C(=N)O | CC(=O)Oc1cccnc1C(N)=O | -1.749 | -1.780 |
| C=C(O)C=CC=NOC(F)(F)F | CC(=O)C=CC=NOC(F)(F)F | -0.364 | -0.388 |